Bond lengths and angles, calculated (gas phase, atoms numbered as in the SMILES, hydrogens last):

Cc1ccc([C@@H]2C(=O)OC[C@@H]2CO)cc1

| bond | length (Å) |
| --- | --- |
| C1-C2 | 1.502 |
| C2:C3 | 1.393 |
| C3:C4 | 1.392 |
| C4:C5 | 1.394 |
| C5-C6 | 1.503 |
| C6-C7 | 1.524 |
| C7=O8 | 1.195 |
| C7-O9 | 1.354 |
| O9-C10 | 1.437 |
| C10-C11 | 1.526 |
| C11-C12 | 1.526 |
| C12-O13 | 1.412 |
| C5:C14 | 1.396 |
| C14:C15 | 1.388 |
| C15:C2 | 1.395 |
| C11-C6 | 1.541 |

| angle | value (degrees) |
| --- | --- |
| C1-C2-C3 | 121.1 |
| C1-C2-C15 | 120.9 |
| C3-C2-C15 | 118.0 |
| C2-C3-C4 | 121.3 |
| C3-C4-C5 | 120.5 |
| C4-C5-C6 | 122.4 |
| C4-C5-C14 | 118.3 |
| C6-C5-C14 | 119.1 |
| C5-C6-C7 | 115.2 |
| C5-C6-C11 | 117.0 |
| C7-C6-C11 | 102.4 |
| C6-C7-O8 | 128.5 |
| C6-C7-O9 | 109.3 |
| O8-C7-O9 | 122.3 |

Cc1ccc([C@@H]2C(=O)OC[C@H]2CO)cc1

| bond | length (Å) |
| --- | --- |
| C1-C2 | 1.502 |
| C2:C3 | 1.396 |
| C3:C4 | 1.388 |
| C4:C5 | 1.395 |
| C5-C6 | 1.497 |
| C6-C7 | 1.521 |
| C7=O8 | 1.195 |
| C7-O9 | 1.358 |
| O9-C10 | 1.438 |
| C10-C11 | 1.523 |
| C11-C12 | 1.511 |
| C12-O13 | 1.421 |
| C5:C14 | 1.392 |
| C14:C15 | 1.391 |
| C15:C2 | 1.393 |
| C11-C6 | 1.531 |

| angle | value (degrees) |
| --- | --- |
| C1-C2-C3 | 120.8 |
| C1-C2-C15 | 121.1 |
| C3-C2-C15 | 118.1 |
| C2-C3-C4 | 121.1 |
| C3-C4-C5 | 120.6 |
| C4-C5-C6 | 121.3 |
| C4-C5-C14 | 118.5 |
| C6-C5-C14 | 120.1 |
| C5-C6-C7 | 115.5 |
| C5-C6-C11 | 115.2 |
| C7-C6-C11 | 101.9 |
| C6-C7-O8 | 128.6 |
| C6-C7-O9 | 109.2 |
| O8-C7-O9 | 122.2 |

C#Cc1cccc(Oc2ccccc2)c1

| bond | length (Å) |
| --- | --- |
| C1#C2 | 1.207 |
| C2-C3 | 1.431 |
| C3:C4 | 1.397 |
| C4:C5 | 1.388 |
| C5:C6 | 1.389 |
| C6:C7 | 1.390 |
| C7-O8 | 1.372 |
| O8-C9 | 1.379 |
| C9:C10 | 1.391 |
| C10:C11 | 1.390 |
| C11:C12 | 1.391 |
| C12:C13 | 1.390 |
| C13:C14 | 1.390 |
| C7:C15 | 1.389 |
| C15:C3 | 1.398 |
| C14:C9 | 1.388 |

| angle | value (degrees) |
| --- | --- |
| C1-C2-C3 | 179.8 |
| C2-C3-C4 | 120.2 |
| C2-C3-C15 | 119.6 |
| C4-C3-C15 | 120.1 |
| C3-C4-C5 | 119.6 |
| C4-C5-C6 | 120.7 |
| C5-C6-C7 | 119.4 |
| C6-C7-O8 | 116.5 |
| C6-C7-C15 | 120.9 |
| O8-C7-C15 | 122.6 |
| C7-O8-C9 | 118.8 |
| O8-C9-C10 | 121.8 |
| O8-C9-C14 | 117.1 |
| C10-C9-C14 | 121.0 |

O=C(N[C@@]12CCCC[C@@H]1CC2)c1cncnn1

| bond | length (Å) |
| --- | --- |
| O1=C2 | 1.223 |
| C2-N3 | 1.343 |
| N3-C4 | 1.452 |
| C4-C5 | 1.529 |
| C5-C6 | 1.524 |
| C6-C7 | 1.525 |
| C7-C8 | 1.526 |
| C8-C9 | 1.519 |
| C9-C10 | 1.548 |
| C10-C11 | 1.548 |
| C2-C12 | 1.507 |
| C12:C13 | 1.398 |
| C13:N14 | 1.321 |
| N14:C15 | 1.340 |
| C15:N16 | 1.328 |
| N16:N17 | 1.332 |
| C9-C4 | 1.552 |
| N17:C12 | 1.325 |
| C11-C4 | 1.545 |

| angle | value (degrees) |
| --- | --- |
| O1-C2-N3 | 126.6 |
| O1-C2-C12 | 119.5 |
| N3-C2-C12 | 113.9 |
| C2-N3-C4 | 125.7 |
| N3-C4-C5 | 107.8 |
| N3-C4-C9 | 117.6 |
| N3-C4-C11 | 119.1 |
| C5-C4-C9 | 111.8 |
| C5-C4-C11 | 111.5 |
| C9-C4-C11 | 88.1 |
| C4-C5-C6 | 112.7 |
| C5-C6-C7 | 109.5 |
| C6-C7-C8 | 110.5 |
| C7-C8-C9 | 113.3 |